**Conformers of CC(C)c1cc(/N=N/c2cc(S)cnc2Br)cnn1 (computed, isolated molecules, atoms numbered as in the SMILES, hydrogens last, ±0.004 eV)**

conformer	shape	relative energy (eV)
1	C1-C2-C4-C5 -120°; C5-C6-N7-N8 -4°; N7-N8-C9-C10 -15°; C10-C11-S12-H29 -179°	0.000
2	C1-C2-C4-C5 62°; C5-C6-N7-N8 3°; N7-N8-C9-C10 15°; C10-C11-S12-H29 179°	0.004
3	C1-C2-C4-C5 -127°; C5-C6-N7-N8 178°; N7-N8-C9-C10 -16°; C10-C11-S12-H29 179°	0.024
4	C1-C2-C4-C5 54°; C5-C6-N7-N8 -179°; N7-N8-C9-C10 -14°; C10-C11-S12-H29 -176°	0.028
5	C1-C2-C4-C5 61°; C5-C6-N7-N8 -175°; N7-N8-C9-C10 -9°; C10-C11-S12-H29 7°	0.039